Reaction energies (calculated, gas phase, 298.15 K, machine-learned potential, ±0.03 eV)

reaction,type,reaction enthalpy (eV),Gibbs energy of reaction (eV)
NCCCCCCCN + C ⇌ CCCCCCCN + CN,exchange of groups with methane,0.180,0.093
NCCCCCCCc1ccccc1 + C ⇌ CCCCCCCc1ccccc1 + CN,exchange of groups with methane,0.200,0.059
NCCCCCC[N+](=O)[O-] + ClCl ⇌ NCCCCC(Cl)C[N+](=O)[O-] + Cl,chlorination of a saturated carbon,-1.241,-1.207
O=C(O)CCCCCC(=O)O + ClCl ⇌ O=C(O)CCC(Cl)CCC(=O)O + Cl,chlorination of a saturated carbon,-1.381,-1.354